# Computed geometry and vibrations (isolated molecules, Å, at the energy minimum)

## C=CC(=C)N, C4H7N

Frequencies (harmonic, cm-1): 148, 282, 344, 437, 446, 554, 644, 749, 764, 822, 836, 924, 998, 1013, 1053, 1159, 1319, 1389, 1439, 1475, 1637, 1662, 1703, 3158, 3160, 3181, 3249, 3258, 3550, 3651
Zero-point energy: 2.790 eV
Entropy at 298.15 K (vibrations below 60 cm^-1 counted as 60): 307.2 J/(mol K)
Rotational constants (GHz): 9.404, 4.264, 2.952

12
C4H7N
N 1.210 0.304 -0.801
H -1.024 -2.715 0.397
C -0.188 1.742 0.539
H -1.574 -0.425 0.979
H 1.608 1.151 -1.173
H 0.515 -2.161 -0.454
C 0.111 0.533 0.032
H 0.381 2.623 0.279
H -0.996 1.847 1.245
C -0.383 -1.903 0.090
C -0.682 -0.639 0.405
H 1.022 -0.357 -1.538

## C=CC(=C)[Si](C)(C)C, C7H14Si

Frequencies (harmonic, cm-1): 62, 113, 124, 136, 153, 170, 197, 200, 213, 231, 244, 354, 395, 489, 578, 626, 660, 680, 700, 704, 771, 777, 789, 863, 864, 872, 923, 938, 947, 1022, 1063, 1285, 1290, 1291, 1297, 1327, 1418, 1457, 1461, 1461, 1463, 1471, 1476, 1480, 1616, 1667, 3029, 3030, 3031, 3109, 3110, 3111, 3117, 3118, 3122, 3122, 3123, 3158, 3216, 3245
Zero-point energy: 5.081 eV
Entropy at 298.15 K (vibrations below 60 cm^-1 counted as 60): 439.2 J/(mol K)
Rotational constants (GHz): 2.006, 1.370, 1.097

22
C7H14Si
H -0.157 2.581 1.288
H 3.479 -0.532 -1.412
Si -0.521 0.423 0.144
C -0.787 1.100 -1.579
H -2.789 -0.579 0.351
H 2.176 -2.337 -0.498
H -1.163 -2.320 0.979
H -2.742 1.065 0.979
C 1.756 -1.335 -0.503
C 0.417 1.658 1.188
C 0.409 -1.211 0.066
C 2.493 -0.342 -1.015
C -0.173 -2.327 0.544
H -1.314 0.373 -2.198
C -2.190 0.125 0.929
H 1.387 1.913 0.762
H 0.590 1.262 2.189
H 0.149 1.343 -2.080
H 0.336 -3.285 0.512
H -2.099 -0.259 1.945
H 2.138 0.678 -1.052
H -1.393 2.007 -1.540